**Calculated conformers (isolated molecules, atoms numbered as in the SMILES, hydrogens last, machine-learned potential, ±0.4 kJ/mol)**

**C1C[C@@H]2CSCN[C@]23CCCN[C@@H]3C1**

conformer,shape,relative energy (kJ/mol)
1,differs in other angles,0.0
2,differs in other angles,11.7

**C1C[C@@H]2CSCN[C@]23CCCN[C@H]3C1**

conformer,shape,relative energy (kJ/mol)
1,differs in other angles,0.0
2,differs in other angles,4.5
3,differs in other angles,13.6
4,differs in other angles,21.1

**C(=N/c1ncon1)/c1cccc2[nH]cnc12**

conformer,shape,relative energy (kJ/mol)
1,C1-N2-C3-N4 -113°; N2-C1-C8-C9 31°,0.0
2,C1-N2-C3-N4 72°; N2-C1-C8-C9 30°,0.3